Bond dissociation enthalpies of CCCC=NCOC (calculated, gas phase, 298.15 K, from a machine-learned potential, ±0.5 kcal/mol):

| bond | radicals formed | bond dissociation enthalpy (kcal/mol) |
| --- | --- | --- |
| C-N | CCCC=[N] + [CH2]OC | 73.6 |
| C-O | [CH2]N=CCCC + C[O] | 76.2 |
| C-C | [CH2]C + [CH2]C=NCOC | 77.5 |
| C-H | CCCC=N[CH]OC + [H] | 79.9 |
| C-O | CCCC=NC[O] + [CH3] | 82.1 |
| C-H | CC[CH]C=NCOC + [H] | 87.7 |
| C-C | [CH3] + [CH2]CC=NCOC | 89.1 |
| C-C | [CH2]CC + [CH]=NCOC | 90.3 |
| C-H | CCC[C]=NCOC + [H] | 96.6 |
| C-H | [CH2]OCN=CCCC + [H] | 96.8 |
| C-H | C[CH]CC=NCOC + [H] | 99.0 |
| C-H | [CH2]CCC=NCOC + [H] | 101.3 |